Effects of one substituent (computed, isolated molecules, 298.15 K, from a machine-learned potential, ±0.5 kcal/mol):

**Bond dissociation enthalpy**

substituent,molecule,product,bond dissociation enthalpy (kcal/mol)
tert-butyl,CC(C)(C)c1ccc(C(=O)O)cc1,CC(C)(C)c1[c]cc(C(=O)O)cc1 + [H],111.7
dimethylphosphoryl,CP(C)(=O)c1ccc(C(=O)O)cc1,CP(C)(=O)c1[c]cc(C(=O)O)cc1 + [H],111.8
phenyl,O=C(O)c1ccc(-c2ccccc2)cc1,O=C(O)c1c[c]c(-c2ccccc2)cc1 + [H],112.9
dimethoxyphosphoryl,COP(=O)(OC)c1ccc(C(=O)O)cc1,COP(=O)(OC)c1[c]cc(C(=O)O)cc1 + [H],113.6
mercapto,O=C(O)c1ccc(S)cc1,O=C(O)c1c[c]c(S)cc1 + [H],113.7
propynyl,CC#Cc1ccc(C(=O)O)cc1,CC#Cc1[c]cc(C(=O)O)cc1 + [H],114.1
carboxy,O=C(O)c1ccc(C(=O)O)cc1,O=C(O)c1[c]cc(C(=O)O)cc1 + [H],114.3
methylsulfonyl,CS(=O)(=O)c1ccc(C(=O)O)cc1,CS(=O)(=O)c1[c]cc(C(=O)O)cc1 + [H],114.7
cyano,N#Cc1ccc(C(=O)O)cc1,N#Cc1[c]cc(C(=O)O)cc1 + [H],114.9
methylsulfonyloxy,CS(=O)(=O)Oc1ccc(C(=O)O)cc1,CS(=O)(=O)Oc1[c]cc(C(=O)O)cc1 + [H],115.0
azidocarbonyl,[N-]=[N+]=NC(=O)c1ccc(C(=O)O)cc1,[N-]=[N+]=NC(=O)c1[c]cc(C(=O)O)cc1 + [H],115.3
sulfooxy,O=C(O)c1ccc(OS(=O)(=O)O)cc1,O=C(O)c1c[c]c(OS(=O)(=O)O)cc1 + [H],115.3
fluoro,O=C(O)c1ccc(F)cc1,O=C(O)c1c[c]c(F)cc1 + [H],115.6

substituent,molecule,product,bond dissociation enthalpy (kcal/mol)
vinyl,C=CN1C(=O)CC(=O)NC1=O,C=CN1C(=O)[CH]C(=O)NC1=O + [H],91.0
mercapto,O=C1CC(=O)N(S)C(=O)N1,O=C1[CH]C(=O)N(S)C(=O)N1 + [H],91.2
dimethylphosphino,CP(C)N1C(=O)CC(=O)NC1=O,CP(C)N1C(=O)[CH]C(=O)NC1=O + [H],91.3
4-methoxyphenyl,COc1ccc(N2C(=O)CC(=O)NC2=O)cc1,COc1ccc(N2C(=O)[CH]C(=O)NC2=O)cc1 + [H],91.4
ethyl,CCN1C(=O)CC(=O)NC1=O,CCN1C(=O)[CH]C(=O)NC1=O + [H],91.4
4-methylphenyl,Cc1ccc(N2C(=O)CC(=O)NC2=O)cc1,Cc1ccc(N2C(=O)[CH]C(=O)NC2=O)cc1 + [H],91.4
phenyl,O=C1CC(=O)N(c2ccccc2)C(=O)N1,O=C1[CH]C(=O)N(c2ccccc2)C(=O)N1 + [H],91.5
4-fluorophenyl,O=C1CC(=O)N(c2ccc(F)cc2)C(=O)N1,O=C1[CH]C(=O)N(c2ccc(F)cc2)C(=O)N1 + [H],91.5
4-chlorophenyl,O=C1CC(=O)N(c2ccc(Cl)cc2)C(=O)N1,O=C1[CH]C(=O)N(c2ccc(Cl)cc2)C(=O)N1 + [H],91.5
dihydroxyboryl,O=C1CC(=O)N(B(O)O)C(=O)N1,O=C1[CH]C(=O)N(B(O)O)C(=O)N1 + [H],91.5
4-pyridyl,O=C1CC(=O)N(c2ccncc2)C(=O)N1,O=C1[CH]C(=O)N(c2ccncc2)C(=O)N1 + [H],91.5
benzyl,O=C1CC(=O)N(Cc2ccccc2)C(=O)N1,O=C1[CH]C(=O)N(Cc2ccccc2)C(=O)N1 + [H],91.5
methoxymethyl,COCN1C(=O)CC(=O)NC1=O,COCN1C(=O)[CH]C(=O)NC1=O + [H],91.5
cyclopropyl,O=C1CC(=O)N(C2CC2)C(=O)N1,O=C1[CH]C(=O)N(C2CC2)C(=O)N1 + [H],91.5
4-cyanophenyl,N#Cc1ccc(N2C(=O)CC(=O)NC2=O)cc1,N#Cc1ccc(N2C(=O)[CH]C(=O)NC2=O)cc1 + [H],91.5
4-nitrophenyl,O=C1CC(=O)N(c2ccc([N+](=O)[O-])cc2)C(=O)N1,O=C1[CH]C(=O)N(c2ccc([N+](=O)[O-])cc2)C(=O)N1 + [H],91.6
isopropenyl,C=C(C)N1C(=O)CC(=O)NC1=O,C=C(C)N1C(=O)[CH]C(=O)NC1=O + [H],91.6
methylthio,CSN1C(=O)CC(=O)NC1=O,CSN1C(=O)[CH]C(=O)NC1=O + [H],91.6
allyl,C=CCN1C(=O)CC(=O)NC1=O,C=CCN1C(=O)[CH]C(=O)NC1=O + [H],91.6
propargyl,C#CCN1C(=O)CC(=O)NC1=O,C#CCN1C(=O)[CH]C(=O)NC1=O + [H],91.6
chloromethyl,O=C1CC(=O)N(CCl)C(=O)N1,O=C1[CH]C(=O)N(CCl)C(=O)N1 + [H],91.6
hydroxymethyl,O=C1CC(=O)N(CO)C(=O)N1,O=C1[CH]C(=O)N(CO)C(=O)N1 + [H],91.6
aminomethyl,NCN1C(=O)CC(=O)NC1=O,NCN1C(=O)[CH]C(=O)NC1=O + [H],91.7
fluoromethyl,O=C1CC(=O)N(CF)C(=O)N1,O=C1[CH]C(=O)N(CF)C(=O)N1 + [H],91.7
cyano,N#CN1C(=O)CC(=O)NC1=O,N#CN1C(=O)[CH]C(=O)NC1=O + [H],91.7
chloro,O=C1CC(=O)N(Cl)C(=O)N1,O=C1[CH]C(=O)N(Cl)C(=O)N1 + [H],91.7
trimethylsilyl,C[Si](C)(C)N1C(=O)CC(=O)NC1=O,C[Si](C)(C)N1C(=O)[CH]C(=O)NC1=O + [H],91.8
acetamido,CC(=O)NN1C(=O)CC(=O)NC1=O,CC(=O)NN1C(=O)[CH]C(=O)NC1=O + [H],91.8
cyanomethyl,N#CCN1C(=O)CC(=O)NC1=O,N#CCN1C(=O)[CH]C(=O)NC1=O + [H],91.8
carboxymethyl,O=C(O)CN1C(=O)CC(=O)NC1=O,O=C(O)CN1C(=O)[CH]C(=O)NC1=O + [H],91.8
oxiranyl,O=C1CC(=O)N(C2CO2)C(=O)N1,O=C1[CH]C(=O)N(C2CO2)C(=O)N1 + [H],91.8
H,O=C1CC(=O)NC(=O)N1,O=C1[CH]C(=O)NC(=O)N1 + [H],91.9
methylsulfinyl,CS(=O)N1C(=O)CC(=O)NC1=O,CS(=O)N1C(=O)[CH]C(=O)NC1=O + [H],91.9
acetyl,CC(=O)N1C(=O)CC(=O)NC1=O,CC(=O)N1C(=O)[CH]C(=O)NC1=O + [H],92.0
carbamoyl,NC(=O)N1C(=O)CC(=O)NC1=O,NC(=O)N1C(=O)[CH]C(=O)NC1=O + [H],92.0
formyl,O=CN1C(=O)CC(=O)NC1=O,O=CN1C(=O)[CH]C(=O)NC1=O + [H],92.0
acetoxy,CC(=O)ON1C(=O)CC(=O)NC1=O,CC(=O)ON1C(=O)[CH]C(=O)NC1=O + [H],92.3
fluoro,O=C1CC(=O)N(F)C(=O)N1,O=C1[CH]C(=O)N(F)C(=O)N1 + [H],92.4
trifluoromethyl,O=C1CC(=O)N(C(F)(F)F)C(=O)N1,O=C1[CH]C(=O)N(C(F)(F)F)C(=O)N1 + [H],92.7
methylsulfonyl,CS(=O)(=O)N1C(=O)CC(=O)NC1=O,CS(=O)(=O)N1C(=O)[CH]C(=O)NC1=O + [H],93.0

**Deprotonation enthalpy**

substituent,molecule,product,deprotonation enthalpy (kcal/mol)
methylsulfonyl,CS(=O)(=O)CNC(=O)NCC(N)=O,CS(=O)(=O)C[N-]C(=O)NCC(N)=O,332.8
carboxy,NC(=O)CNC(=O)NCC(=O)O,NC(=O)CNC(=O)[N-]CC(=O)O,332.9
nitro,NC(=O)CNC(=O)NC[N+](=O)[O-],NC(=O)CNC(=O)[N-]C[N+](=O)[O-],334.9
cyano,N#CCNC(=O)NCC(N)=O,N#CC[N-]C(=O)NCC(N)=O,334.9
trifluoromethyl,NC(=O)CNC(=O)NCC(F)(F)F,NC(=O)CNC(=O)[N-]CC(F)(F)F,338.5
mercapto,NC(=O)CNC(=O)NCS,NC(=O)CNC(=O)[N-]CS,339.0
hydroxymethyl,NC(=O)CNC(=O)NCCO,NC(=O)CNC(=O)[N-]CCO,339.5
acetamido,CC(=O)NCNC(=O)NCC(N)=O,CC(=O)NC[N-]C(=O)NCC(N)=O,341.7
acetyl,CC(=O)CNC(=O)NCC(N)=O,CC(=O)C[N-]C(=O)NCC(N)=O,341.8
fluoro,NC(=O)CNC(=O)NCF,NC(=O)CNC(=O)[N-]CF,342.8
methylthio,CSCNC(=O)NCC(N)=O,CSC[N-]C(=O)NCC(N)=O,343.3
ethynyl,C#CCNC(=O)NCC(N)=O,C#CC[N-]C(=O)NCC(N)=O,343.5
hydroxy,NC(=O)CNC(=O)NCO,NC(=O)CNC(=O)[N-]CO,344.4
phenyl,NC(=O)CNC(=O)NCc1ccccc1,NC(=O)CNC(=O)[N-]Cc1ccccc1,344.6
acetoxy,CC(=O)OCNC(=O)NCC(N)=O,CC(=O)OC[N-]C(=O)NCC(N)=O,344.6
formyl,NC(=O)CNC(=O)NCC=O,NC(=O)CNC(=O)[N-]CC=O,345.4
methoxycarbonyl,COC(=O)CNC(=O)NCC(N)=O,COC(=O)C[N-]C(=O)NCC(N)=O,345.6
methoxy,COCNC(=O)NCC(N)=O,COC[N-]C(=O)NCC(N)=O,346.0
amino,NCNC(=O)NCC(N)=O,NC[N-]C(=O)NCC(N)=O,347.2
vinyl,C=CCNC(=O)NCC(N)=O,C=CC[N-]C(=O)NCC(N)=O,347.6
benzyl,NC(=O)CNC(=O)NCCc1ccccc1,NC(=O)CNC(=O)[N-]CCc1ccccc1,347.7
tert-butyl,CC(C)(C)CNC(=O)NCC(N)=O,CC(C)(C)C[N-]C(=O)NCC(N)=O,347.8
methyl,CCNC(=O)NCC(N)=O,CC[N-]C(=O)NCC(N)=O,348.6
isopropyl,CC(C)CNC(=O)NCC(N)=O,CC(C)C[N-]C(=O)NCC(N)=O,348.8
aminomethyl,NCCNC(=O)NCC(N)=O,NCC[N-]C(=O)NCC(N)=O,349.0
ethyl,CCCNC(=O)NCC(N)=O,CCC[N-]C(=O)NCC(N)=O,349.2
dimethylamino,CN(C)CNC(=O)NCC(N)=O,CN(C)C[N-]C(=O)NCC(N)=O,349.3
cyclopropyl,NC(=O)CNC(=O)NCC1CC1,NC(=O)CNC(=O)[N-]CC1CC1,349.4
H,CNC(=O)NCC(N)=O,C[N-]C(=O)NCC(N)=O,349.6